# Calculated reaction enthalpies from bond strengths (isolated molecules, 298.15 K, bond dissociation enthalpies in kcal/mol, from a machine-learned potential, ±0.5 kcal/mol)

CC(=O)C1CCOC1=O + hydrogen sulfide, S → O=C1OCCC1S + acetaldehyde, CC=O: ΔH 12.1 kcal/mol
  broken: C-C in CC(=O)C1CCOC1=O 78.9, S-H in hydrogen sulfide, S 90.9
  formed: C-S in O=C1OCCC1S 68.6, C-H in acetaldehyde, CC=O 89.1

CC(=O)NCC#CCF + hydrogen chloride, Cl → FCC#CCCl + acetamide, CC(N)=O: ΔH 4.3 kcal/mol
  broken: C-N in CC(=O)NCC#CCF 82.3, Cl-H in hydrogen chloride, Cl 103.0
  formed: C-Cl in FCC#CCCl 69.4, N-H in acetamide, CC(N)=O 111.6

CN=Cc1cccs1 + hydrogen bromide, Br → BrCN=Cc1cccs1 + hydrogen, [H][H]: ΔH 14.0 kcal/mol
  broken: C-H in CN=Cc1cccs1 83.2, Br-H in hydrogen bromide, Br 87.2
  formed: C-Br in BrCN=Cc1cccs1 52.3, H-H in hydrogen, [H][H] 104.1

C=CC(C=O)CC + hydrogen chloride, Cl → CCC(Cl)C=O + ethylene, C=C: ΔH 8.7 kcal/mol
  broken: C-C in C=CC(C=O)CC 90.1, Cl-H in hydrogen chloride, Cl 103.0
  formed: C-Cl in CCC(Cl)C=O 73.9, C-H in ethylene, C=C 110.5

NCC(Cl)Cl + hydrogen peroxide, OO → NCC(O)(Cl)Cl + water, O: ΔH -69.7 kcal/mol
  broken: C-H in NCC(Cl)Cl 95.7, O-O in hydrogen peroxide, OO 50.1
  formed: C-O in NCC(O)(Cl)Cl 96.9, H-O in water, O 118.6

CCC(=O)C=CCO + chloromethane, CCl → CC=CC(=O)CC + OCCl: ΔH -3.9 kcal/mol
  broken: C-C in CCC(=O)C=CCO 97.6, C-Cl in chloromethane, CCl 83.6
  formed: C-C in CC=CC(=O)CC 101.9, C-Cl in OCCl 83.2